Calculated electron affinities of radicals (isolated molecules, 298.15 K, ±2 kJ/mol):

| radical | anion | electron affinity (kJ/mol) |
| --- | --- | --- |
| C1CC2NCSC2C[N]1 | C1CC2NCSC2C[N-]1 | 117 |
| [O]CNNc1cccnn1 | [O-]CNNc1cccnn1 | 270 |
| OC[N]Nc1cccnn1 | OC[N-]Nc1cccnn1 | 139 |
| OCN[N]c1cccnn1 | OCN[N-]c1cccnn1 | 165 |
| CC[N]C(=O)C(CN)SC | CC[N-]C(=O)C(CN)SC | 291 |
| CCNC(=O)[C](CN)SC | CCNC(=O)[C-](CN)SC | 167 |
| CC#CCC([O])=NC | CC#CCC([O-])=NC | 261 |